**Tautomers, computed (gas phase, 298.15 K, ±0.6 kcal/mol)**

tautomer A	tautomer B	ΔH (A to B) (kcal/mol)	ΔG (A to B) (kcal/mol)
C=CC(=CO)c1ccc(OC)cc1	C=CC(C=O)c1ccc(OC)cc1	0.1	-0.4